Electron affinities of radicals, computed (gas phase, 298.15 K, ±3 kJ/mol)

{"radical": "[NH]S(=O)(=O)C1(CNC2CCCC2)CCCCC1", "anion": "[NH-]S(=O)(=O)C1(CNC2CCCC2)CCCCC1", "electron_affinity_kj_per_mol": 326}
{"radical": "[NH]S(=O)(=O)C1(F)Cc2cccc(C(F)(F)F)c21", "anion": "[NH-]S(=O)(=O)C1(F)Cc2cccc(C(F)(F)F)c21", "electron_affinity_kj_per_mol": 366}
{"radical": "[NH]S(=O)(=O)C1(OC(=O)C2CCN2)CCCCC1", "anion": "[NH-]S(=O)(=O)C1(OC(=O)C2CCN2)CCCCC1", "electron_affinity_kj_per_mol": 354}
{"radical": "NS(=O)(=O)C1(OC(=O)C2CC[N]2)CCCCC1", "anion": "NS(=O)(=O)C1(OC(=O)C2CC[N-]2)CCCCC1", "electron_affinity_kj_per_mol": 151}
{"radical": "[NH]S(=O)(=O)C12CCCC1NCC2", "anion": "[NH-]S(=O)(=O)C12CCCC1NCC2", "electron_affinity_kj_per_mol": 323}
{"radical": "[NH]S(=O)(=O)C1CC(NO)CC(C(=O)O)C1", "anion": "[NH-]S(=O)(=O)C1CC(NO)CC(C(=O)O)C1", "electron_affinity_kj_per_mol": 334}
{"radical": "NS(=O)(=O)C1CC([N]O)CC(C(=O)O)C1", "anion": "NS(=O)(=O)C1CC([N-]O)CC(C(=O)O)C1", "electron_affinity_kj_per_mol": 98}
{"radical": "NS(=O)(=O)C1C[C](C(=O)O)CC(NO)C1", "anion": "NS(=O)(=O)C1C[C-](C(=O)O)CC(NO)C1", "electron_affinity_kj_per_mol": 197}
{"radical": "NS(=O)(=O)C1CC(NO)CC(C([O])=O)C1", "anion": "NS(=O)(=O)C1CC(NO)CC(C(=O)[O-])C1", "electron_affinity_kj_per_mol": 374}
{"radical": "[NH]S(=O)(=O)C1CC2(S(N)(=O)=O)OCCCNC2N1", "anion": "[NH-]S(=O)(=O)C1CC2(S(N)(=O)=O)OCCCNC2N1", "electron_affinity_kj_per_mol": 382}
{"radical": "NS(=O)(=O)[C]1CC2(S(N)(=O)=O)OCCCNC2N1", "anion": "NS(=O)(=O)[C-]1CC2(S(N)(=O)=O)OCCCNC2N1", "electron_affinity_kj_per_mol": 180}
{"radical": "[NH]S(=O)(=O)C12CC(S(N)(=O)=O)NC1NCCCO2", "anion": "[NH-]S(=O)(=O)C12CC(S(N)(=O)=O)NC1NCCCO2", "electron_affinity_kj_per_mol": 374}
{"radical": "NS(=O)(=O)C1CC2(S(N)(=O)=O)OCCC[N]C2N1", "anion": "NS(=O)(=O)C1CC2(S(N)(=O)=O)OCCC[N-]C2N1", "electron_affinity_kj_per_mol": 208}
{"radical": "NS(=O)(=O)C1CC2(S(N)(=O)=O)OCCCNC2[N]1", "anion": "NS(=O)(=O)C1CC2(S(N)(=O)=O)OCCCNC2[N-]1", "electron_affinity_kj_per_mol": 278}